## Conformers (computed, gas phase, atoms numbered as in the SMILES, hydrogens last, machine-learned potential, ±0.4 kJ/mol)

### CN(c1cnon1)c1c(F)c(N)cc2cnncc12

conformer	shape	relative energy (kJ/mol)
1	C1-N2-C3-C4 178°; C1-N2-C8-C9 -98°; C9-C11-N12-H24 21°	0.00
2	C1-N2-C3-C4 171°; C1-N2-C8-C9 -50°; C9-C11-N12-H24 -22°	1.48
3	C1-N2-C3-C4 -171°; C1-N2-C8-C9 52°; C9-C11-N12-H24 -22°	2.14
4	C1-N2-C3-C4 -172°; C1-N2-C8-C9 60°; C9-C11-N12-H24 -160°	2.60
5	C1-N2-C3-C4 19°; C1-N2-C8-C9 51°; C9-C11-N12-H24 23°	8.37

### CN(c1cocn1)[C@]12CNCC[C@H]1SNC2

conformer	shape	relative energy (kJ/mol)
1	C1-N2-C3-C4 -5°; C1-N2-C8-C9 31°; N2 on C8 axial; C16 on C8 equatorial; S14 on C13 axial	0.00
2	C1-N2-C3-C4 -122°; C1-N2-C8-C9 -48°; N2 on C8 equatorial; C16 on C8 axial; S14 on C13 equatorial	0.51
3	C1-N2-C3-C4 -1°; C1-N2-C8-C9 134°; N2 on C8 equatorial; C16 on C8 axial; S14 on C13 equatorial	7.43
4	C1-N2-C3-C4 -6°; C1-N2-C8-C9 -82°; N2 on C8 equatorial; C16 on C8 axial; S14 on C13 equatorial	9.91
5	C1-N2-C3-C4 -126°; C1-N2-C8-C9 40°; N2 on C8 axial; C16 on C8 equatorial; S14 on C13 axial	28.79